Calculated isomers (isolated molecules, 298.15 K, ±2 kJ/mol):

**C8H10N2OS**

isomer: enthalpy above the lowest of these (kJ/mol)
Nc1cccc(NC(=O)CS)c1: 0
NC(=O)c1cccc(NCS)c1: 9
NC/C=N/C(=O)Cc1cccs1: 125
C[S@](=O)C/N=C/c1ccncc1: 195
C[S@](=O)[N@]1C[C@H]1c1ccncc1: 235

**C6H11FN2O2**

CC(=O)NCC(=O)NCCF: 0
CN(CCF)C(=O)CC(N)=O: 16
CC(=O)NCC(=O)N(C)CF: 20
CC(=O)C[C@H](N)C(=O)NCF: 32
CC(=O)NCN(C)C(=O)CF: 40
CC(=O)NN1CCO[C@H](F)C1: 165
N[C@H](CF)C(=O)NC[C@H]1CO1: 173
C[C@H]1C[C@H](F)O[C@H](/C=N/O)N1: 256